Relaxed molecules, computed positions (pm). Atoms in the order of the SMILES, hydrogens last

C1: at (114.8, 153.3, 76.2)
C2: at (43.5, 44.7, -4.4)
C3: at (144.3, -63.8, -41.8)
C4: at (-13.5, 107.9, -131.4)
C5: at (-67.5, -11.9, 86.4)
C6: at (-129.8, -142.1, 42.3)
O7: at (-198.9, -125.9, -76.2)
Br8: at (-253.8, -204.6, 185.2)
H9: at (44.3, 229.6, 109.4)
H10: at (191.1, 202.0, 15.3)
H11: at (163.4, 111.2, 164.3)
H12: at (182.8, -114.1, 47.1)
H13: at (228.9, -19.6, -94.5)
H14: at (100.1, -138.7, -107.5)
H15: at (-64.6, 34.6, -193.2)
H16: at (-84.8, 186.7, -106.5)
H17: at (67.1, 152.5, -189.8)
H18: at (-25.4, -29.4, 185.6)
H19: at (-147.2, 61.9, 97.7)
H20: at (-58.0, -223.7, 37.6)
H21: at (-236.4, -210.6, -102.0)

Bonds of each atom but hydrogen, with their lengths:
C1: C2 152.9, H9 109.1, H10 109.1, H11 109.1
C2: C1 152.9, C3 152.7, C4 152.9, C5 154.2
C3: C2 152.7, H12 109.2, H13 109.0, H14 109.0
C4: C2 152.9, H15 108.6, H16 109.1, H17 109.1
C5: C2 154.2, C6 150.9, H18 109.2, H19 109.2
C6: C5 150.9, O7 138.1, Br8 199.3, H20 108.8
O7: C6 138.1, H21 96.2
Br8: C6 199.3

C6 [C@H]: H20, O7, Br8 anticlockwise seen from C5

SMILES: CC(C)(C)C[C@H](O)Br


C1: at (-143.8, -2.3, 379.4)
C2: at (-53.8, 38.1, 271.7)
C3: at (21.1, 71.9, 183.3)
C4: at (111.0, 111.6, 74.2)
C5: at (32.7, 175.4, -41.4)
C6: at (-56.8, 73.9, -111.3)
C7: at (23.3, -45.8, -162.4)
C8: at (-65.8, -149.2, -229.1)
O9: at (-132.0, -101.1, -345.0)
C10: at (101.2, -109.8, -47.8)
C11: at (191.1, -8.6, 22.3)
H12: at (-120.4, -103.0, 413.5)
H13: at (-247.3, -1.1, 345.7)
H14: at (-135.2, 65.1, 464.4)
H15: at (180.8, 185.6, 113.8)
H16: at (-26.3, 259.1, -4.0)
H17: at (104.8, 215.5, -113.1)
H18: at (-108.5, 123.0, -194.2)
H19: at (-133.1, 38.5, -41.2)
H20: at (94.5, -9.9, -237.7)
H21: at (-138.3, -187.3, -156.3)
H22: at (-5.6, -233.5, -262.8)
H23: at (-195.4, -34.6, -317.8)
H24: at (161.2, -192.9, -85.5)
H25: at (30.7, -151.3, 24.8)
H26: at (265.9, 28.4, -48.2)
H27: at (244.5, -55.7, 104.9)

Bonds of each atom but hydrogen, with their lengths:
C1: C2 146.1, H12 108.9, H13 108.9, H14 108.8
C2: C1 146.1, C3 120.7
C3: C2 120.7, C4 146.8
C4: C3 146.8, C5 153.5, C11 153.5, H15 109.2
C5: C4 153.5, C6 152.3, H16 109.0, H17 109.3
C6: C5 152.3, C7 152.8, H18 109.3, H19 109.5
C7: C6 152.8, C8 151.9, C10 152.6, H20 109.7
C8: C7 151.9, O9 141.9, H21 109.6, H22 108.9
O9: C8 141.9, H23 95.8
C10: C7 152.6, C11 152.4, H24 109.2, H25 109.4
C11: C4 153.5, C10 152.4, H26 109.2, H27 109.1

Triple bond: C2#C3

C7 [C@H]: H20, C8, C10 anticlockwise seen from C6

SMILES: CC#C[C@@H]1CC[C@H](CO)CC1


F1: at (33.3, -353.1, 441.1)
C2: at (65.9, -245.5, 359.1)
C3: at (-50.4, -207.8, 274.1)
C4: at (-159.0, -123.3, 333.0)
C5: at (-63.7, -62.9, 232.8)
C6: at (-111.6, -30.3, 97.5)
C7: at (-72.1, 76.1, 27.3)
C8: at (-121.7, 110.4, -110.1)
C9: at (-8.9, 123.3, -209.6)
C10: at (62.5, 10.5, -250.2)
C11: at (167.5, 21.6, -340.3)
C12: at (203.6, 146.4, -390.6)
C13: at (133.6, 259.3, -350.3)
C14: at (28.0, 247.6, -260.4)
H15: at (94.7, -162.6, 423.9)
H16: at (151.7, -275.9, 299.2)
H17: at (-79.7, -281.2, 200.2)
H18: at (-260.2, -141.3, 300.3)
H19: at (-148.6, -93.7, 436.3)
H20: at (10.7, 4.8, 272.7)
H21: at (-185.1, -98.0, 54.5)
H22: at (1.5, 143.5, 70.1)
H23: at (-192.0, 33.6, -143.0)
H24: at (-176.4, 204.8, -106.7)
H25: at (35.3, -86.6, -210.5)
H26: at (221.4, -66.8, -371.3)
H27: at (285.3, 155.1, -460.7)
H28: at (160.9, 356.7, -388.8)
H29: at (-26.6, 335.9, -229.6)

Bonds of each atom but hydrogen, with their lengths:
F1: C2 139.2
C2: F1 139.2, C3 148.9, H15 109.1, H16 109.0
C3: C2 148.9, C4 149.7, C5 151.3, H17 108.2
C4: C3 149.7, C5 150.9, H18 107.9, H19 108.0
C5: C3 151.3, C4 150.9, C6 147.2, H20 108.2
C6: C5 147.2, C7 133.5, H21 108.8
C7: C6 133.5, C8 150.1, H22 108.6
C8: C7 150.1, C9 151.0, H23 109.2, H24 109.2
C9: C8 151.0, C10 139.5, C14 139.3
C10: C9 139.5, C11 138.8, H25 108.4
C11: C10 138.8, C12 139.3, H26 108.1
C12: C11 139.3, C13 138.8, H27 108.0
C13: C12 138.8, C14 139.2, H28 108.2
C14: C9 139.3, C13 139.2, H29 108.3

Double bond: C6=C7
Aromatic bonds: C9:C10, C9:C14, C10:C11, C11:C12, C12:C13, C13:C14

C6=C7 E: C5 and C8 on opposite sides

SMILES: FC[C@H]1C[C@@H]1/C=C/Cc1ccccc1


C1: at (-193.0, 98.0, -0.8)
C2: at (-96.6, 9.5, 77.5)
C3: at (-60.7, 77.6, 209.8)
C4: at (-162.9, -125.5, 106.3)
C5: at (29.1, -13.3, -2.2)
C6: at (63.7, 33.9, -130.3)
C7: at (190.0, -17.4, -154.5)
C8: at (280.4, -5.9, -268.0)
O9: at (389.4, -59.2, -271.2)
N10: at (223.0, -89.0, -44.9)
N11: at (127.9, -88.2, 48.4)
H12: at (-283.5, 114.2, 57.5)
H13: at (-148.9, 195.4, -22.2)
H14: at (-221.8, 51.5, -95.3)
H15: at (-13.8, 174.4, 192.0)
H16: at (-150.7, 93.4, 269.3)
H17: at (8.5, 16.0, 266.8)
H18: at (-253.7, -110.8, 164.9)
H19: at (-189.7, -176.0, 13.5)
H20: at (-95.4, -190.0, 162.0)
H21: at (6.0, 96.1, -196.4)
H22: at (243.7, 54.8, -352.1)
H23: at (308.9, -139.3, -30.5)

Bonds of each atom but hydrogen, with their lengths:
C1: C2 152.5, H12 108.9, H13 109.0, H14 109.2
C2: C1 152.5, C3 153.1, C4 153.1, C5 150.6
C3: C2 153.1, H15 109.0, H16 109.0, H17 108.8
C4: C2 153.1, H18 109.1, H19 109.0, H20 108.7
C5: C2 150.6, C6 140.8, N11 133.9
C6: C5 140.8, C7 138.5, H21 107.6
C7: C6 138.5, C8 145.6, N10 135.0
C8: C7 145.6, O9 121.4, H22 110.0
O9: C8 121.4
N10: C7 135.0, N11 133.2, H23 100.6
N11: C5 133.9, N10 133.2

Double bond: C8=O9
Aromatic bonds: C5:C6, C5:N11, C6:C7, C7:N10, N10:N11

SMILES: CC(C)(C)c1cc(C=O)[nH]n1